# Bond strengths, calculated (isolated molecules, 298.15 K, some bonds left out, ±0.02 eV)

## COCNC(=O)C(C)N

bond,radicals formed,bond dissociation enthalpy (eV)
C-C,COCNC(=O)[CH]N + [CH3],3.494
C-O,C[O] + [CH2]NC(=O)C(C)N,3.565
C-N,C[CH]C(=O)NCOC + [NH2],3.567
C-H,COCNC(=O)[C](C)N + [H],3.573
C-C,COCN[C]=O + C[CH]N,3.586
C-O,[CH3] + CC(N)C(=O)NC[O],3.664
C-H,CO[CH]NC(=O)C(C)N + [H],4.113
C-H,[CH2]OCNC(=O)C(C)N + [H],4.190
C-N,[CH2]OC + CC(N)C([NH])=O,4.262
C-N,COC[NH] + CC(N)[C]=O,4.275
N-H,COCNC(=O)C(C)[NH] + [H],4.364
C-H,[CH2]C(N)C(=O)NCOC + [H],4.433
N-H,COC[N]C(=O)C(C)N + [H],4.784

## [N-]=[N+]=NC=CN

bond,radicals formed,bond dissociation enthalpy (eV)
N-H,[N-]=[N+]=NC=C[NH] + [H],3.650
C-N,[N]=[N+]=[N-] + [CH]=CN,3.826
C-N,[CH]=CN=[N+]=[N-] + [NH2],4.535
C-H,[N-]=[N+]=NC=[C]N + [H],4.749
C-H,[N-]=[N+]=N[C]=CN + [H],4.814

## CC(=O)C1CCN(C(C)C)CC1

bond,radicals formed,bond dissociation enthalpy (eV)
C-N,CC(=O)C1CC[N]CC1 + C[CH]C,3.428
C-C,C[CH]N1CCC(C(C)=O)CC1 + [CH3],3.513
C-C,C[C]=O + CC(C)N1CC[CH]CC1,3.575
C-C,[CH3] + CC(C)N1CCC([C]=O)CC1,3.638
C-H,CC(=O)[C]1CCN(C(C)C)CC1 + [H],3.848
C-H,CC(=O)C1C[CH]N(C(C)C)CC1 + [H],3.946
C-H,C[C](C)N1CCC(C(C)=O)CC1 + [H],4.004
C-H,CC(=O)C1[CH]CN(C(C)C)CC1 + [H],4.367
C-H,[CH2]C(C)N1CCC(C(C)=O)CC1 + [H],4.391

## FC(F)C1C=CC=C1

bond,radicals formed,bond dissociation enthalpy (eV)
C-C,F[CH]F + [CH]1C=CC=C1,3.347
C-H,FC(F)[C]1C=CC=C1 + [H],3.605
C-H,F[C](F)C1C=CC=C1 + [H],4.452
C-H,FC(F)C1C=[C]C=C1 + [H],5.027
C-H,FC(F)C1[C]=CC=C1 + [H],5.085
C-F,[F] + F[CH]C1C=CC=C1,5.284